Bond dissociation enthalpies (calculated, isolated molecules, 298.15 K, some bonds left out, from a machine-learned potential, ±0.4 kcal/mol):

**C=CN**

{"bond": "C-H", "radicals_formed": "[CH]=CN + [H]", "bond_dissociation_enthalpy_kcal_per_mol": 112.8}
{"bond": "C-H", "radicals_formed": "C=[C]N + [H]", "bond_dissociation_enthalpy_kcal_per_mol": 107.1}
{"bond": "C-N", "radicals_formed": "[CH]=C + [NH2]", "bond_dissociation_enthalpy_kcal_per_mol": 102.1}
{"bond": "N-H", "radicals_formed": "C=C[NH] + [H]", "bond_dissociation_enthalpy_kcal_per_mol": 88.6}

**C=CN[N+](=O)[O-]**

{"bond": "C-H", "radicals_formed": "[CH]=CN[N+](=O)[O-] + [H]", "bond_dissociation_enthalpy_kcal_per_mol": 113.3}
{"bond": "C-H", "radicals_formed": "C=[C]N[N+](=O)[O-] + [H]", "bond_dissociation_enthalpy_kcal_per_mol": 110.5}
{"bond": "C-N", "radicals_formed": "[CH]=C + [NH][N+](=O)[O-]", "bond_dissociation_enthalpy_kcal_per_mol": 103.0}
{"bond": "N-H", "radicals_formed": "C=C[N][N+](=O)[O-] + [H]", "bond_dissociation_enthalpy_kcal_per_mol": 88.2}
{"bond": "N-N", "radicals_formed": "C=C[NH] + O=[N+][O-]", "bond_dissociation_enthalpy_kcal_per_mol": 34.9}

**C=COC**

{"bond": "C-H", "radicals_formed": "[CH]=COC + [H]", "bond_dissociation_enthalpy_kcal_per_mol": 112.9}
{"bond": "C-H", "radicals_formed": "C=[C]OC + [H]", "bond_dissociation_enthalpy_kcal_per_mol": 109.9}
{"bond": "C-O", "radicals_formed": "[CH]=C + C[O]", "bond_dissociation_enthalpy_kcal_per_mol": 101.1}
{"bond": "C-H", "radicals_formed": "[CH2]OC=C + [H]", "bond_dissociation_enthalpy_kcal_per_mol": 98.5}
{"bond": "C-O", "radicals_formed": "C=C[O] + [CH3]", "bond_dissociation_enthalpy_kcal_per_mol": 64.1}

**C=CON=O**

{"bond": "C-H", "radicals_formed": "[CH]=CON=O + [H]", "bond_dissociation_enthalpy_kcal_per_mol": 114.4}
{"bond": "C-O", "radicals_formed": "[CH]=C + [O]N=O", "bond_dissociation_enthalpy_kcal_per_mol": 72.2}
{"bond": "N-O", "radicals_formed": "C=C[O] + [N]=O", "bond_dissociation_enthalpy_kcal_per_mol": 18.7}